## Proton affinities of O=C(O)CCCCCCO, computed (gas phase, 298.15 K, machine-learned potential, ±2 kJ/mol)

ion formed: atom | proton affinity (kJ/mol)
O=C(O)CCCCCC[OH2+]: O | 883.8
OCCCCCCC(O)=[OH+]: O | 882.3